Reaction enthalpies from bond strengths (calculated, gas phase, 298.15 K, bond dissociation enthalpies in kJ/mol, ±2 kJ/mol)

CC(=O)NCC=CCCl + S (hydrogen sulfide) -> SCCl + C=CCNC(C)=O
Broken: C-C in CC(=O)NCC=CCCl 416.8, S-H in S (hydrogen sulfide) 380.5
Formed: C-S in SCCl 297.5, C-H in C=CCNC(C)=O 464.6
ΔH = 797.3 - 762.1 = 35.2 kJ/mol

CCCOCC(C)=O + OO (hydrogen peroxide) -> CCCO (1-propanol) + CC(=O)COO
Broken: C-O in CCCOCC(C)=O 358.0, O-O in OO (hydrogen peroxide) 209.5
Formed: C-O in CCCO (1-propanol) 393.4, O-O in CC(=O)COO 187.4
ΔH = 567.5 - 580.8 = -13.3 kJ/mol